Calculated proton affinities of CC(C)c1cccc(S(C)(=O)=O)c1 (gas phase, 298.15 K, ±2 kJ/mol):

ion formed: atom | proton affinity (kJ/mol)
CC(C)c1cccc(S(C)(=O)=[OH+])c1: O | 837.0